**Geometry, computed (gas phase, Å, at the energy minimum)**

C=CO[C@@H](/C=C\C(=O)O)c1ccc(OC)cc1, C13H14O4:

Rotational constants (GHz): 0.620, 0.288, 0.228

31
C13H14O4
C -1.630 0.765 1.091
C 3.261 0.790 -0.490
O 2.692 -0.432 -0.666
H 0.258 -0.588 3.550
O -0.953 -2.025 -4.443
C 0.297 -2.255 -2.497
H 4.318 0.679 -0.298
C -0.025 -0.292 2.550
H 3.288 2.858 -0.389
H 1.116 0.266 -1.808
H -3.082 2.233 2.931
C 2.673 1.985 -0.538
O -0.638 -0.166 -3.237
H -1.429 -1.376 -4.975
C 1.061 -1.851 -1.477
H 0.214 -3.307 -2.724
H -3.654 1.291 4.325
H 1.748 -1.036 1.615
C -0.790 0.509 0.007
H 1.573 -2.604 -0.889
H 1.617 2.125 -0.699
C 0.797 -0.543 1.466
H -3.887 0.665 2.678
C 1.307 -0.448 -1.009
C 0.423 -0.142 0.182
O -1.981 0.566 3.491
H -2.564 1.278 0.925
C -1.245 0.363 2.366
C -3.220 1.228 3.333
H -1.089 0.818 -0.986
C -0.455 -1.351 -3.385

NC=C=CCc1ccccc1, C10H11N:

Rotational constants (GHz): 2.529, 0.526, 0.455

22
C10H11N
H 4.805 -1.194 -0.759
N 3.971 -0.684 -0.514
H 3.452 -1.191 0.187
C -2.408 0.267 -0.071
C -1.153 0.128 2.399
C -1.046 0.540 0.017
H -0.659 0.079 3.360
C -0.426 0.465 1.265
C -2.514 -0.144 2.301
H 0.452 1.693 -0.994
H 3.744 -0.032 -2.503
H -0.011 -1.180 -2.012
C -3.141 -0.074 1.063
C 1.872 -0.373 -1.676
H -0.903 1.200 -2.007
C 0.563 -0.319 -1.681
H -2.902 0.326 -1.033
C 3.183 -0.366 -1.639
C -0.234 0.874 -1.209
H -3.081 -0.407 3.183
H -4.198 -0.281 0.979
H 0.634 0.673 1.343

C[C@@H]1N[C@@H]1Oc1c(P(C)C)coc1Cn1nnc2ccccc21, C16H19N4O2P:

Rotational constants (GHz): 0.368, 0.171, 0.135

42
C16H19N4O2P
H 3.314 1.103 3.489
N -2.765 -1.742 -2.053
H 2.702 2.690 3.957
H 1.081 -2.822 -0.969
H 1.067 3.778 0.391
C 1.195 3.449 1.421
H 1.431 -1.031 -3.270
P 2.727 2.441 1.553
C 2.546 1.847 3.283
N -1.974 -2.059 -1.080
H 0.782 -0.258 -5.534
C -2.358 -0.866 -4.381
C -2.084 -0.319 2.570
C -1.169 -0.145 1.435
N -0.690 -1.849 -1.451
O 0.106 0.357 1.708
N -1.464 -1.484 1.901
H -2.226 -0.657 4.674
H 1.309 4.334 2.047
H -0.595 -0.293 4.099
H 0.313 2.894 1.738
H -0.058 -2.556 0.360
C 0.397 -2.104 -0.516
C 2.218 0.956 0.650
H -3.131 -0.142 2.354
C -0.648 -1.372 -2.722
C 1.063 0.104 0.781
C -1.337 -0.497 -5.231
C 0.396 -0.994 -3.578
H 3.870 0.680 -0.812
C 0.019 -0.562 -4.832
H -1.797 0.999 4.232
C -1.647 -0.050 3.979
H -2.102 -1.923 1.243
C 2.936 0.399 -0.359
C 1.172 -0.893 -0.143
H -1.570 -0.149 -6.226
H -3.395 -0.820 -4.676
H -1.543 0.158 0.463
C -1.992 -1.310 -3.103
O 2.336 -0.704 -0.858
H 1.564 1.414 3.466